Tautomers (calculated, gas phase, 298.15 K, machine-learned potential, ±1.5 kJ/mol)

tautomer A	tautomer B	ΔH (A to B) (kJ/mol)	ΔG (A to B) (kJ/mol)
N=C(O)N1CCC(F)C1	NC(=O)N1CCC(F)C1	-62.4	-62.8
CC(O)=C(C)CCCl	CC(=O)C(C)CCCl	-46.3	-47.3
C=C(O)C(C)CCCl	CC(=O)C(C)CCCl	-47.6	-49.9
COC1=NC(=O)CC1	COc1ccc(O)[nH]1	88.9	87.1
COC1=CCC(O)=N1	COc1ccc(O)[nH]1	12.6	8.2
COC1=CCC(=O)N1	COc1ccc(O)[nH]1	56.8	55.0
COC1=NC(O)=CC1	COc1ccc(O)[nH]1	18.1	14.8